Conformers, calculated (gas phase, atoms numbered as in the SMILES, hydrogens last, ±0.1 kcal/mol)

C=CCBCC(F)(F)F:

{"conformer": "1", "shape": "C1-C2-C3-B4 86°; C2-C3-B4-C5 -103°; C3-B4-C5-C6 160°; B4-C5-C6-F7 -60°", "delta_e_kcal_per_mol": 0.00}
{"conformer": "2", "shape": "C1-C2-C3-B4 -74°; C2-C3-B4-C5 -86°; C3-B4-C5-C6 152°; B4-C5-C6-F7 -61°", "delta_e_kcal_per_mol": 0.01}
{"conformer": "3", "shape": "C1-C2-C3-B4 -125°; C2-C3-B4-C5 158°; C3-B4-C5-C6 -2°; B4-C5-C6-F7 -63°", "delta_e_kcal_per_mol": 0.10}
{"conformer": "4", "shape": "C1-C2-C3-B4 -73°; C2-C3-B4-C5 -84°; C3-B4-C5-C6 -85°; B4-C5-C6-F7 64°", "delta_e_kcal_per_mol": 1.82}
{"conformer": "5", "shape": "C1-C2-C3-B4 -179°; C2-C3-B4-C5 180°; C3-B4-C5-C6 0°; B4-C5-C6-F7 60°", "delta_e_kcal_per_mol": 2.37}

C=CCBCCCl:

{"conformer": "1", "shape": "C1-C2-C3-B4 -79°; C2-C3-B4-C5 102°; C3-B4-C5-C6 -146°; B4-C5-C6-Cl7 -175°", "delta_e_kcal_per_mol": 0.00}
{"conformer": "2", "shape": "C1-C2-C3-B4 -76°; C2-C3-B4-C5 -85°; C3-B4-C5-C6 145°; B4-C5-C6-Cl7 175°", "delta_e_kcal_per_mol": 0.05}
{"conformer": "3", "shape": "C1-C2-C3-B4 -110°; C2-C3-B4-C5 11°; C3-B4-C5-C6 160°; B4-C5-C6-Cl7 -64°", "delta_e_kcal_per_mol": 0.58}
{"conformer": "4", "shape": "C1-C2-C3-B4 -82°; C2-C3-B4-C5 -82°; C3-B4-C5-C6 -155°; B4-C5-C6-Cl7 61°", "delta_e_kcal_per_mol": 0.93}
{"conformer": "5", "shape": "C1-C2-C3-B4 -179°; C2-C3-B4-C5 0°; C3-B4-C5-C6 -180°; B4-C5-C6-Cl7 180°", "delta_e_kcal_per_mol": 2.74}

C=CCBCCO:

{"conformer": "1", "shape": "C1-C2-C3-B4 124°; C2-C3-B4-C5 -155°; C3-B4-C5-C6 -139°; B4-C5-C6-O7 58°; C5-C6-O7-H18 -177°", "delta_e_kcal_per_mol": 0.00}
{"conformer": "2", "shape": "C1-C2-C3-B4 76°; C2-C3-B4-C5 86°; C3-B4-C5-C6 -148°; B4-C5-C6-O7 -174°; C5-C6-O7-H18 -178°", "delta_e_kcal_per_mol": 0.32}
{"conformer": "3", "shape": "C1-C2-C3-B4 -82°; C2-C3-B4-C5 102°; C3-B4-C5-C6 -149°; B4-C5-C6-O7 -177°; C5-C6-O7-H18 58°", "delta_e_kcal_per_mol": 0.42}
{"conformer": "4", "shape": "C1-C2-C3-B4 -87°; C2-C3-B4-C5 -79°; C3-B4-C5-C6 -136°; B4-C5-C6-O7 54°; C5-C6-O7-H18 -176°", "delta_e_kcal_per_mol": 0.65}
{"conformer": "5", "shape": "C1-C2-C3-B4 -101°; C2-C3-B4-C5 106°; C3-B4-C5-C6 -157°; B4-C5-C6-O7 62°; C5-C6-O7-H18 -177°", "delta_e_kcal_per_mol": 0.83}

C=CCBCCc1ccccc1:

{"conformer": "1", "shape": "C1-C2-C3-B4 -75°; C2-C3-B4-C5 -85°; C3-B4-C5-C6 146°; B4-C5-C6-C7 -63°; C5-C6-C7-C8 107°", "delta_e_kcal_per_mol": 0.00}
{"conformer": "2", "shape": "C1-C2-C3-B4 -117°; C2-C3-B4-C5 162°; C3-B4-C5-C6 -110°; B4-C5-C6-C7 56°; C5-C6-C7-C8 -94°", "delta_e_kcal_per_mol": 0.78}
{"conformer": "3", "shape": "C1-C2-C3-B4 125°; C2-C3-B4-C5 -157°; C3-B4-C5-C6 -136°; B4-C5-C6-C7 63°; C5-C6-C7-C8 -94°", "delta_e_kcal_per_mol": 0.86}
{"conformer": "4", "shape": "C1-C2-C3-B4 124°; C2-C3-B4-C5 -158°; C3-B4-C5-C6 0°; B4-C5-C6-C7 -178°; C5-C6-C7-C8 -100°", "delta_e_kcal_per_mol": 1.40}
{"conformer": "5", "shape": "C1-C2-C3-B4 114°; C2-C3-B4-C5 -128°; C3-B4-C5-C6 90°; B4-C5-C6-C7 -178°; C5-C6-C7-C8 94°", "delta_e_kcal_per_mol": 2.35}

C=CCBCCl:

{"conformer": "1", "shape": "C1-C2-C3-B4 -75°; C2-C3-B4-C5 -83°; C3-B4-C5-Cl6 -1°", "delta_e_kcal_per_mol": 0.00}
{"conformer": "2", "shape": "C1-C2-C3-B4 -124°; C2-C3-B4-C5 164°; C3-B4-C5-Cl6 1°", "delta_e_kcal_per_mol": 1.13}
{"conformer": "3", "shape": "C1-C2-C3-B4 -78°; C2-C3-B4-C5 -85°; C3-B4-C5-Cl6 -98°", "delta_e_kcal_per_mol": 1.51}
{"conformer": "4", "shape": "C1-C2-C3-B4 83°; C2-C3-B4-C5 -104°; C3-B4-C5-Cl6 157°", "delta_e_kcal_per_mol": 2.05}
{"conformer": "5", "shape": "C1-C2-C3-B4 -106°; C2-C3-B4-C5 9°; C3-B4-C5-Cl6 174°", "delta_e_kcal_per_mol": 2.28}

C=CCBCF:

{"conformer": "1", "shape": "C1-C2-C3-B4 -78°; C2-C3-B4-C5 -81°; C3-B4-C5-F6 -2°", "delta_e_kcal_per_mol": 0.00}
{"conformer": "2", "shape": "C1-C2-C3-B4 -122°; C2-C3-B4-C5 159°; C3-B4-C5-F6 -1°", "delta_e_kcal_per_mol": 0.82}
{"conformer": "3", "shape": "C1-C2-C3-B4 -93°; C2-C3-B4-C5 106°; C3-B4-C5-F6 -172°", "delta_e_kcal_per_mol": 1.77}
{"conformer": "4", "shape": "C1-C2-C3-B4 109°; C2-C3-B4-C5 -6°; C3-B4-C5-F6 -180°", "delta_e_kcal_per_mol": 1.83}
{"conformer": "5", "shape": "C1-C2-C3-B4 179°; C2-C3-B4-C5 -179°; C3-B4-C5-F6 0°", "delta_e_kcal_per_mol": 2.96}